**Windmill cut from magnesium oxide, Mg17O17, computed**

Root-mean-square spreads of the atoms along three axes (Å): as cut 3.8 × 2.6 × 0.9, relaxed 4.0 × 1.8 × 1.2

Energy released: 19.8 eV, ±2%

As cut (Å):
Mg (-6.24, 0.02, -2.07); O (-4.16, -0.01, -2.09); Mg (-4.14, 0.01, 0.03); Mg (-2.05, -2.06, -8.36); O (-2.09, -2.09, -6.24); Mg (-2.07, -2.11, -4.16); O (-2.09, -2.08, -2.10); O (-2.06, 0.01, -8.32); Mg (-2.10, 0.01, -6.26); O (-2.05, 0.03, -4.19); Mg (-2.09, 0.01, -2.06); O (-2.10, -0.01, -0.02); Mg (-2.08, 0.02, 2.08); Mg (-2.06, 0.00, 6.29); O (0.00, -2.07, -8.33); Mg (-0.00, -2.09, -6.24); O (0.02, -2.11, -4.15); Mg (-0.00, -2.09, -2.07); O (-0.02, -2.07, 0.02); Mg (-0.02, -0.02, -8.34); O (0.00, 0.04, -6.20); Mg (-0.01, 0.02, -4.15); O (-0.03, 0.00, -2.06); Mg (-0.01, 0.03, -0.00); O (0.01, -0.01, 2.07); O (2.09, 0.03, -8.31); Mg (2.09, 0.00, -6.25); O (2.08, -0.04, -4.18); O (2.07, -0.01, 0.01); Mg (2.06, 0.02, 2.05); Mg (4.19, 0.00, -0.02); O (4.19, -0.02, 2.08); O (6.22, 0.01, -0.02); Mg (6.24, 0.01, 2.07)

Relaxed (Å):
Mg -1.88 1.06 0.15
O -2.66 0.92 -1.52
Mg -3.01 -0.93 -1.02
Mg -1.45 -3.34 -7.87
O -1.81 -2.88 -6.05
Mg -1.82 -2.19 -4.32
O -2.15 -1.79 -2.43
O -1.23 -1.59 -8.54
Mg -1.29 -0.94 -6.73
O -1.53 -0.26 -4.88
Mg -1.70 0.33 -3.08
O -2.34 -0.70 0.78
Mg -0.74 -1.61 1.15
Mg 0.51 -2.10 4.29
O 0.38 -3.79 -7.66
Mg 0.29 -3.10 -5.87
O 0.16 -2.55 -3.96
Mg -0.17 -2.00 -2.17
O 0.41 -1.65 -0.32
Mg 0.74 -2.01 -8.53
O 0.67 -1.20 -6.38
Mg 0.56 -0.55 -4.52
O 0.20 0.04 -2.62
Mg 0.72 0.14 -0.86
O 0.12 -1.09 2.82
O 2.30 -0.99 -8.78
Mg 2.28 -0.35 -7.08
O 2.23 0.27 -5.24
O 0.04 1.38 0.57
Mg 0.56 0.69 2.41
Mg 0.83 3.08 1.09
O 1.31 2.30 2.93
O 1.43 4.77 1.57
Mg 1.87 4.05 3.17